Dissociation curves, computed (isolated molecules, molecules kept rigid in the shapes that they have in contact, zero with the same shapes far apart, ±0.1 kcal/mol)

**CC#N and S=C=S, C···S**

distance (Å)  interaction energy (kcal/mol)
3.17          -0.8
3.37          -1.8
3.57          -2.1
3.77          -1.9
3.97          -1.7
4.27          -1.3
4.57          -0.9
5.07          -0.6
5.57          -0.3
6.57          -0.1
7.57          -0.1
9.57          0.0

**C/N=N/CCN and CBr, H···Br**

distance (Å)  interaction energy (kcal/mol)
2.46          -2.7
2.66          -4.2
2.86          -4.5
3.06          -4.3
3.26          -3.9
3.56          -3.1
3.86          -2.4
4.36          -1.6
4.86          -1.1
5.86          -0.5
6.86          -0.3
8.86          -0.1

**NC1=C[C@@H]1CCl and OC=O, C···H**

distance (Å)  interaction energy (kcal/mol)
1.72          -4.3
1.92          -8.6
2.12          -9.5
2.32          -9.0
2.52          -7.8
2.82          -5.9
3.12          -4.3
3.62          -2.5
4.12          -1.5
5.12          -0.6
6.12          -0.3
8.12          -0.1

**C[NH3+] and CC(=O)O, H···O**

distance (Å)  interaction energy (kcal/mol)
1.25          -11.4
1.45          -21.3
1.65          -23.4
1.85          -22.3
2.05          -20.1
2.35          -16.5
2.65          -13.4
3.15          -9.8
3.65          -7.4
4.65          -4.7
5.65          -3.2
7.65          -1.8

**CC(=O)[SiH3] and c1cc[nH]c1, O···H**

distance (Å)  interaction energy (kcal/mol)
1.61          -2.5
1.81          -5.7
2.01          -6.4
2.21          -6.1
2.41          -5.3
2.71          -4.1
3.01          -3.1
3.51          -1.9
4.01          -1.3
5.01          -0.6
6.01          -0.3
8.01          -0.1

**C/N=C/[C@@H]1CO1 and C=O, O···C**

distance (Å)  interaction energy (kcal/mol)
2.83          -2.1
3.03          -4.1
3.23          -4.6
3.43          -4.3
3.63          -3.8
3.93          -3.0
4.23          -2.3
4.73          -1.5
5.23          -1.0
6.23          -0.5
7.23          -0.3
9.23          -0.1